# Calculated heats of reaction (isolated molecules, 298.15 K, machine-learned potential, ±0.7 kcal/mol)

reaction	type	reaction enthalpy (kcal/mol)	Gibbs energy of reaction (kcal/mol)
COc1ccc(Cl)c([N+](=O)[O-])n1 + hydrogen chloride (Cl) -> COc1cccc([N+](=O)[O-])n1 + chlorine (ClCl)	reverse of the chlorination of the aromatic ring	22.2	22.0